**Reaction enthalpies from bond strengths (computed, gas phase, 298.15 K, bond dissociation enthalpies in kJ/mol, from a machine-learned potential, ±2 kJ/mol)**

CC(=O)c1cnc(C2CC2)nc1 + ammonia, N -> methylamine, CN + O=Cc1cnc(C2CC2)nc1
Broken: C-C in CC(=O)c1cnc(C2CC2)nc1 358.2, N-H in ammonia, N 448.6
Formed: C-N in methylamine, CN 352.4, C-H in O=Cc1cnc(C2CC2)nc1 380.0
ΔH = 806.8 - 732.4 = 74.4 kJ/mol